Conformers (computed, isolated molecules, atoms numbered as in the SMILES, hydrogens last, ±0.004 eV):

C=C(CO/C=C\Br)SC

conformer: shape | relative energy (eV)
- 1: C1-C2-C3-O4 128°; C2-C3-O4-C5 -62°; C3-O4-C5-C6 180°; C1-C2-S8-C9 152° | 0.000
- 2: C1-C2-C3-O4 129°; C2-C3-O4-C5 -63°; C3-O4-C5-C6 170°; C1-C2-S8-C9 151° | 0.000
- 3: C1-C2-C3-O4 114°; C2-C3-O4-C5 -66°; C3-O4-C5-C6 168°; C1-C2-S8-C9 -144° | 0.017
- 4: C1-C2-C3-O4 125°; C2-C3-O4-C5 96°; C3-O4-C5-C6 -171°; C1-C2-S8-C9 -95° | 0.053
- 5: C1-C2-C3-O4 -107°; C2-C3-O4-C5 179°; C3-O4-C5-C6 165°; C1-C2-S8-C9 144° | 0.067

18
C=C(CO/C=C\Br)SC conformer 1, 0.000 eV
C -2.299 -0.664 -0.847
C -0.988 -0.402 -0.802
C -0.487 0.969 -0.444
O 0.479 0.967 0.602
C 0.029 0.500 1.787
C 0.802 0.422 2.866
Br 2.605 0.934 2.845
S 0.176 -1.690 -1.070
C 1.592 -0.799 -1.745
H -2.673 -1.628 -1.161
H -3.017 0.093 -0.563
H -1.337 1.601 -0.174
H 0.025 1.427 -1.288
H -1.005 0.176 1.831
H 0.432 0.052 3.806
H 2.343 -1.559 -1.943
H 1.983 -0.090 -1.021
H 1.337 -0.305 -2.679

18
C=C(CO/C=C\Br)SC conformer 2, 0.000 eV
C -1.610 -1.775 0.824
C -0.980 -0.608 0.644
C 0.467 -0.448 1.015
O 1.260 0.100 -0.032
C 1.334 -0.665 -1.143
C 1.857 -0.223 -2.283
Br 2.497 1.528 -2.477
S -1.816 0.733 -0.122
C -1.008 2.167 0.614
H -2.665 -1.886 0.618
H -1.067 -2.641 1.177
H 0.866 -1.417 1.327
H 0.581 0.251 1.841
H 0.953 -1.677 -1.073
H 1.936 -0.849 -3.154
H -1.149 2.188 1.692
H -1.503 3.031 0.178
H 0.047 2.192 0.356

18
C=C(CO/C=C\Br)SC conformer 3, 0.017 eV
C -1.060 2.098 0.838
C -0.094 1.174 0.899
C -0.397 -0.223 1.361
O -0.237 -1.196 0.325
C -1.120 -1.088 -0.689
C -0.978 -1.740 -1.841
Br 0.495 -2.845 -2.196
S 1.573 1.651 0.591
C 2.268 0.232 -0.285
H -2.066 1.859 1.156
H -0.860 3.105 0.501
H 0.291 -0.534 2.143
H -1.420 -0.265 1.744
H -1.980 -0.448 -0.533
H -1.710 -1.673 -2.626
H 1.734 0.041 -1.211
H 3.293 0.517 -0.508
H 2.268 -0.663 0.329

18
C=C(CO/C=C\Br)SC conformer 4, 0.053 eV
C 0.436 2.678 -0.514
C 0.457 1.477 0.066
C -0.639 1.031 0.989
O -1.222 -0.201 0.574
C -0.746 -1.317 1.162
C -1.071 -2.540 0.751
Br -2.196 -2.838 -0.721
S 1.844 0.388 -0.141
C 1.261 -0.624 -1.524
H -0.405 3.345 -0.372
H 1.255 3.015 -1.132
H -1.444 1.764 0.992
H -0.253 0.927 2.007
H -0.079 -1.185 2.006
H -0.707 -3.422 1.247
H 0.341 -1.144 -1.273
H 1.119 -0.004 -2.404
H 2.048 -1.350 -1.715

C=C(CO/C=C\Br)[Si](C)(C)C

- 1: C1-C2-C3-O4 -132°; C2-C3-O4-C5 72°; C3-O4-C5-C6 -173°; C1-C2-Si8-C9 -20° | 0.000
- 2: C1-C2-C3-O4 137°; C2-C3-O4-C5 173°; C3-O4-C5-C6 -167°; C1-C2-Si8-C9 140° | 0.036
- 3: C1-C2-C3-O4 -135°; C2-C3-O4-C5 -168°; C3-O4-C5-C6 -180°; C1-C2-Si8-C9 -20° | 0.038